Conformers of Cc1ccc(C[C@H](C#N)CN)cc1, computed (gas phase, atoms numbered as in the SMILES, hydrogens last, machine-learned potential, ±0.004 eV)

conformer: shape, relative energy (eV)
1: C4-C5-C6-C7 -97°; C5-C6-C7-C8 -175°; C6-C7-C10-N11 60°; C7-C10-N11-H24 69°, 0.000
2: C4-C5-C6-C7 72°; C5-C6-C7-C8 -175°; C6-C7-C10-N11 -177°; C7-C10-N11-H24 -70°, 0.028
3: C4-C5-C6-C7 -88°; C5-C6-C7-C8 -64°; C6-C7-C10-N11 179°; C7-C10-N11-H24 58°, 0.030
4: C4-C5-C6-C7 -105°; C5-C6-C7-C8 -172°; C6-C7-C10-N11 -179°; C7-C10-N11-H24 62°, 0.031
5: C4-C5-C6-C7 -84°; C5-C6-C7-C8 65°; C6-C7-C10-N11 -61°; C7-C10-N11-H24 -76°, 0.035